**Enthalpies of isomers (computed, isolated molecules, 298.15 K)**

C11H20O2S3 (±0.011 eV):

isomer: ΔH relative to the lowest isomer listed (eV)
- C1CO[C@H](CO[C@@H]2CCCSCSC2)SC1: 0.131
- C1CO[C@H](CO[C@H]2CCCSCSC2)SC1: 0.000

C8H13F3N2O2 (±0.03 eV):

- N[C@H]1CCC[C@](/C=N/O)(OC(F)(F)F)C1: 1.058
- N[C@H](C(=O)NCOC(F)(F)F)C1CCC1: 0.000

C9H13N3O2 (±0.01 eV):

- C#C[C@H]1C[C@H](NC(C)=O)N(C(N)=O)C1: 0.078
- C#C[C@H]1C[C@@H](NC(C)=O)N(C(N)=O)C1: 0.000

C7H12OS (±0.008 eV):

- C[C@H]1C[C@@H](S)CCC1=O: 0.000
- C[C@H]1C[C@H](S)CCC1=O: 0.020

C7H8N6O5S (±0.013 eV):

- CCO[C@H](O/N=C\c1snnc1O)Oc1nnno1: 0.000
- CCO[C@H](O/N=C/c1snnc1O)Oc1nnno1: 0.095

C12H16N6 (±0.012 eV):

- C[C@](C/C=C\c1ccccc1)(NN)n1ncnn1: 0.103
- C[C@](C/C=C/c1ccccc1)(NN)n1ncnn1: 0.000